Calculated vibrations of C=C(SC(=O)OC)[C@@H]1S[C@@H]1[C@@H](C)NO, C8H13NO3S2 (isolated molecules, harmonic)

Frequencies (harmonic, cm-1): 35, 41, 58, 75, 103, 110, 130, 138, 160, 171, 193, 219, 240, 268, 294, 321, 345, 368, 401, 425, 467, 499, 536, 623, 648, 681, 691, 741, 752, 832, 849, 858, 937, 957, 990, 1006, 1014, 1032, 1061, 1110, 1130, 1167, 1183, 1194, 1222, 1230, 1274, 1304, 1336, 1347, 1368, 1412, 1430, 1444, 1473, 1486, 1496, 1505, 1508, 1515, 1652, 1778, 3039, 3067, 3070, 3114, 3123, 3134, 3138, 3145, 3151, 3184, 3249, 3482, 3835
Zero-point energy: 132.3 kcal/mol
Entropy at 298.15 K (vibrations below 60 cm^-1 counted as 60): 542.3 J/(mol K)
Rotational constants (GHz): 0.820, 0.371, 0.344